# Calculated enthalpies of isomers (gas phase, 298.15 K)

## C10H13NO2 (±0.6 kcal/mol)

| isomer | enthalpy above the lowest of these (kcal/mol) |
| --- | --- |
| Cc1ccc(CNC(=O)CO)cc1 | 0.0 |
| COC(=O)c1ccc(C(C)C)nc1 | 1.2 |
| CN(C)c1ccc(CC(=O)O)cc1 | 4.8 |
| COc1ccc(N2C[C@@H]2CO)cc1 | 50.6 |
| C#CC/C=C\OCC(=C)NC(C)=O | 73.2 |

## C14H25ClN6O2 (±0.3 kcal/mol)

| isomer | enthalpy above the lowest of these (kcal/mol) |
| --- | --- |
| NN[C@@H]1CC[C@H]2C[C@@](Cl)(Oc3ncn[nH]3)CC[C@@H]2N[C@H]1CCO | 0.0 |
| NN[C@@H]1CC[C@H]2C[C@@](Cl)(Oc3ncn[nH]3)CC[C@@H]2N[C@@H]1CCO | 1.6 |
| NN[C@@H]1CC[C@@H]2C[C@@](Cl)(Oc3ncn[nH]3)CC[C@@H]2N[C@H]1CCO | 4.5 |
| NN[C@@H]1CC[C@H]2C[C@@](Cl)(Oc3ncn[nH]3)CC[C@H]2N[C@@H]1CCO | 6.1 |

## C9H17ClN2 (±0.2 kcal/mol)

| isomer | enthalpy above the lowest of these (kcal/mol) |
| --- | --- |
| CN[C@@H]1CC[C@@H]2N[C@@H](C)[C@@H]2[C@@H]1Cl | 0.0 |
| CN[C@@H]1CC[C@@H]2N[C@H](C)[C@H]2[C@@H]1Cl | 3.1 |
| CN[C@@H]1CC[C@@H]2N[C@@H](C)[C@H]2[C@H]1Cl | 6.5 |
| CN[C@@H]1CC[C@@H]2N[C@H](C)[C@H]2[C@H]1Cl | 6.7 |

## C14H25N5O2SSi (±0.3 kcal/mol)

| isomer | enthalpy above the lowest of these (kcal/mol) |
| --- | --- |
| CCn1cc([Si](C)(C)C)nc1C#CC[C@@]1(S(N)(=O)=O)C[C@H]1NN | 0.0 |
| CCn1cc([Si](C)(C)C)nc1C#CC[C@@]1(S(N)(=O)=O)C[C@@H]1NN | 1.4 |

## C14H20NOP (±0.7 kcal/mol)

| isomer | enthalpy above the lowest of these (kcal/mol) |
| --- | --- |
| CP(C)c1ccccc1C(=O)NC1CCCC1 | 0.0 |
| C=C[C@@H](OC/C=C/c1ccc(N)cc1)P(C)C | 46.7 |
| C=C[C@@H](N/C=C\c1ccc(OC)cc1)P(C)C | 51.3 |

## C16H26O4S2 (±0.3 kcal/mol)

| isomer | enthalpy above the lowest of these (kcal/mol) |
| --- | --- |
| CS(=O)(=O)[C@@]12CCSC[C@@H]1CCC[C@H]2C(=O)[C@@H]1CC[C@H](O)C1 | 0.0 |
| CS(=O)(=O)[C@@]12CCSC[C@H]1CCC[C@@H]2C(=O)[C@H]1CC[C@@H](O)C1 | 0.6 |
| CS(=O)(=O)[C@@]12CCSC[C@H]1CCC[C@@H]2C(=O)[C@@H]1CC[C@H](O)C1 | 2.3 |
| CS(=O)(=O)[C@@]12CCSC[C@H]1CCC[C@@H]2C(=O)[C@@H]1CC[C@@H](O)C1 | 2.6 |